## Conformers, computed (gas phase, atoms numbered as in the SMILES, hydrogens last, machine-learned potential, ±0.4 kJ/mol)

### CC(=O)/C=C\C=C\C(N)=O

conformer  shape                                                                      energy above the lowest (kJ/mol)
1          C1-C2-C4-C5 175°; C4-C5-C6-C7 178°; C6-C7-C8-N9 12°; C7-C8-N9-H18 174°     0.00
2          C1-C2-C4-C5 176°; C4-C5-C6-C7 -180°; C6-C7-C8-N9 180°; C7-C8-N9-H18 -177°  3.55
3          C1-C2-C4-C5 -1°; C4-C5-C6-C7 -179°; C6-C7-C8-N9 -179°; C7-C8-N9-H18 2°     5.15

### CSc1ccc2c(c1)ncc1cccc(NC(=O)CC(C)=O)c12

conformer  shape                                                                                                                                      energy above the lowest (kJ/mol)
1          C1-S2-C3-C4 178°; C14-C15-N16-C17 34°; C15-N16-C17-O18 2°; N16-C17-C19-C20 -85°; C17-C19-C20-C21 -84°                                      0.00
2          C1-S2-C3-C4 -179°; C14-C15-N16-C17 -35°; C15-N16-C17-O18 -7°; N16-C17-C19-C20 33°; C17-C19-C20-C21 143°; hydrogen bond N16-H···O22 1.95 Å  0.76
3          C1-S2-C3-C4 180°; C14-C15-N16-C17 113°; C15-N16-C17-O18 14°; N16-C17-C19-C20 48°; C17-C19-C20-C21 141°; hydrogen bond N16-H···O22 1.97 Å   3.98
4          C1-S2-C3-C4 3°; C14-C15-N16-C17 -31°; C15-N16-C17-O18 -4°; N16-C17-C19-C20 -20°; C17-C19-C20-C21 -156°; hydrogen bond N16-H···O22 1.88 Å   4.99